# Bond dissociation enthalpies (computed, gas phase, 298.15 K, some bonds left out, ±0.4 kcal/mol)

## CN(C)CC(=O)O

bond: radicals formed; bond dissociation enthalpy (kcal/mol)
- C-N: [CH3] + C[N]CC(=O)O; 78.7
- C-N: C[N]C + [CH2]C(=O)O; 75.3
- C-C: [CH2]N(C)C + O=[C]O; 84.1
- C-O: CN(C)C[C]=O + [OH]; 108.2
- C-H: [CH2]N(C)CC(=O)O + [H]; 93.9
- C-H: CN(C)[CH]C(=O)O + [H]; 81.7

## NC=C=CCN

- C-N: [NH2] + [CH]=C=CCN; 77.6
- C-C: [CH]=C=CN + [CH2]N; 68.2
- C-N: [CH2]C=C=CN + [NH2]; 73.2
- N-H: [NH]C=C=CCN + [H]; 87.8
- C-H: N[C]=C=CCN + [H]; 90.6
- C-H: NC=C=[C]CN + [H]; 84.7
- C-H: N[CH]C=C=CN + [H]; 77.9
- N-H: [NH]CC=C=CN + [H]; 100.6